**Conformers of C[Si](C)(C)[C@@H]1C[C@@](F)(C#Cc2nsnc2[N+](=O)[O-])CN[C@@H]1CCO (calculated, gas phase, atoms numbered as in the SMILES, hydrogens last, ±0.4 kJ/mol)**

conformer: shape | energy above the lowest (kJ/mol)
- 1: C1-Si2-C5-C6 -30°; N14-C15-N16-O17 154°; N20-C21-C22-C23 63°; C21-C22-C23-O24 -69°; C22-C23-O24-H45 47°; Si2 on C5 axial; F8 on C7 axial; C9 on C7 equatorial; C22 on C21 equatorial; hydrogen bond O24-H···N20 2.00 Å | 0.00
- 2: C1-Si2-C5-C6 -76°; N14-C15-N16-O17 157°; N20-C21-C22-C23 66°; C21-C22-C23-O24 68°; C22-C23-O24-H45 -169°; Si2 on C5 equatorial; F8 on C7 equatorial; C9 on C7 axial; C22 on C21 axial | 3.21
- 3: C1-Si2-C5-C6 44°; N14-C15-N16-O17 -144°; N20-C21-C22-C23 52°; C21-C22-C23-O24 172°; C22-C23-O24-H45 175°; Si2 on C5 equatorial; F8 on C7 equatorial; C9 on C7 axial; C22 on C21 axial | 5.28
- 4: C1-Si2-C5-C6 -29°; N14-C15-N16-O17 153°; N20-C21-C22-C23 66°; C21-C22-C23-O24 67°; C22-C23-O24-H45 -172°; Si2 on C5 axial; F8 on C7 axial; C9 on C7 equatorial; C22 on C21 equatorial | 10.91
- 5: C1-Si2-C5-C6 165°; N14-C15-N16-O17 -151°; N20-C21-C22-C23 65°; C21-C22-C23-O24 67°; C22-C23-O24-H45 -173°; Si2 on C5 equatorial; F8 on C7 equatorial; C9 on C7 axial; C22 on C21 axial | 11.02